Reaction enthalpies from bond strengths, computed (gas phase, 298.15 K, bond dissociation enthalpies in kJ/mol, ±2 kJ/mol)

CNC(=O)C(N)CN + methane, C -> N-methylacetamide, CNC(C)=O + NCCN: ΔH 39 kJ/mol
  broken: C-C in CNC(=O)C(N)CN 350, C-H in methane, C 438
  formed: C-C in N-methylacetamide, CNC(C)=O 369, C-H in NCCN 380